Enthalpies of isomers (computed, gas phase, 298.15 K, machine-learned potential, ±0.015 eV)

C13H15N5O2:

isomer: enthalpy above the lowest of these (eV)
- C[C@H](/C=C\c1nc[nH]n1)c1cnccc1/C(CO)=N/O: 0.180
- C[C@H](/C=C\c1nc[nH]n1)c1cnccc1/C(CO)=N\O: 0.057
- C[C@H](/C=C/c1nc[nH]n1)c1cnccc1/C(CO)=N\O: 0.012
- C[C@H](/C=C/c1nc[nH]n1)c1cnccc1/C(CO)=N/O: 0.000

C4H5F3O2:

- O=CCOCC(F)(F)F: 0.657
- O=CC[C@H](O)C(F)(F)F: 0.000